Acidities, calculated (isolated molecules, 298.15 K, machine-learned potential, ±0.02 eV)

**NCCOC(=O)OCF**

| ion formed | atom | deprotonation enthalpy (eV) |
| --- | --- | --- |
| [NH-]CCOC(=O)OCF | N | 16.771 |

**O=C(OCS)OCCl**

| ion formed | atom | deprotonation enthalpy (eV) |
| --- | --- | --- |
| O=C(OC[S-])OCCl | S | 14.750 |

**C#CCCOC=O**

| ion formed | atom | deprotonation enthalpy (eV) |
| --- | --- | --- |
| [C-]#CCCOC=O | C | 16.234 |

**CC(=O)COC=O**

| ion formed | atom | deprotonation enthalpy (eV) |
| --- | --- | --- |
| CC(=O)[CH-]OC=O | C | 15.394 |
| [CH2-]C(=O)COC=O | C | 15.463 |

**CC(=O)NCOC=O**

| ion formed | atom | deprotonation enthalpy (eV) |
| --- | --- | --- |
| CC(=O)[N-]COC=O | N | 15.124 |
| [CH2-]C(=O)NCOC=O | C | 15.839 |